Enthalpies of isomers (computed, isolated molecules, 298.15 K)

C16H19N3 (±0.3 kcal/mol):

isomer	relative enthalpy (kcal/mol)
CC(C)(C)Cc1ccccc1/C=C\c1cncnn1	2.8
CC(C)(C)Cc1ccccc1/C=C/c1cncnn1	0.0

C4H6N4O2 (±0.5 kcal/mol):

isomer	relative enthalpy (kcal/mol)
CNc1nn[nH]c1C(=O)O	18.7
CC(=O)NCC(=O)N=[N+]=[N-]	30.4
CCOC(=O)c1nn[nH]n1	36.5
O/N=C\c1[nH]ncc1NO	95.6
OCc1[nH]nnc1/C=N/O	69.3
NC(=O)c1nc(CO)n[nH]1	0.0

C2H3ClO2 (±0.15 kcal/mol):

isomer	relative enthalpy (kcal/mol)
OO/C=C\Cl	0.3
OO/C=C/Cl	0.0

C12H14O (±0.2 kcal/mol):

isomer	relative enthalpy (kcal/mol)
O=C[C@H]1CCC[C@H]1c1ccccc1	1.1
O=C[C@H]1CCC[C@@H]1c1ccccc1	0.0

C6H9ClO2 (±0.19 kcal/mol):

isomer	relative enthalpy (kcal/mol)
C=CO[C@H](O)/C=C\CCl	1.4
C=CO[C@H](O)/C=C/CCl	0.0

C13H13N3S2 (±0.8 kcal/mol):

isomer	relative enthalpy (kcal/mol)
c1cc2c(cc1Sc1c[nH]nn1)[C@H]1SCC[C@H]1C2	23.1
CSc1ccccc1CCc1nc(N)sc1C#N	0.0